Proton affinities, calculated (isolated molecules, 298.15 K, ±0.5 kcal/mol)

CCC1CN(O)CCO1:

| ion formed | atom | proton affinity (kcal/mol) |
| --- | --- | --- |
| CCC1C[NH+](O)CCO1 | N | 215.1 |
| CCC1CN(O)CC[OH+]1 | O | 197.3 |

NN1CCOCC1:

| ion formed | atom | proton affinity (kcal/mol) |
| --- | --- | --- |
| N[NH+]1CCOCC1 | N | 219.9 |
| [NH3+]N1CCOCC1 | N | 212.5 |
| NN1CC[OH+]CC1 | O | 193.8 |

N#CC1CCC(C2CC2)C1:

| ion formed | atom | proton affinity (kcal/mol) |
| --- | --- | --- |
| [NH+]#CC1CCC(C2CC2)C1 | N | 196.0 |

Cc1ccc2nc[nH]c2c1:

| ion formed | atom | proton affinity (kcal/mol) |
| --- | --- | --- |
| Cc1ccc2[nH+]c[nH]c2c1 | N | 229.9 |

CC(Cl)P(C)C:

| ion formed | atom | proton affinity (kcal/mol) |
| --- | --- | --- |
| CC(Cl)[PH+](C)C | P | 222.6 |

CC(=O)N1CCC(C(C)(C)C)C1:

| ion formed | atom | proton affinity (kcal/mol) |
| --- | --- | --- |
| CC(=[OH+])N1CCC(C(C)(C)C)C1 | O | 224.1 |

COc1ccc(C(C)O[N+](=O)[O-])cc1:

| ion formed | atom | proton affinity (kcal/mol) |
| --- | --- | --- |
| C[OH+]c1ccc(C(C)O[N+](=O)[O-])cc1 | O | 185.1 |

CC(C)CNC(=O)NCC(=O)O:

| ion formed | atom | proton affinity (kcal/mol) |
| --- | --- | --- |
| CC(C)CNC(=[OH+])NCC(=O)O | O | 222.6 |

CC(=O)NC(Cl)c1ccncc1:

| ion formed | atom | proton affinity (kcal/mol) |
| --- | --- | --- |
| CC(=O)NC(Cl)c1cc[nH+]cc1 | N | 224.5 |
| CC(=[OH+])NC(Cl)c1ccncc1 | O | 205.8 |

C#Cc1cccc(C(=O)OCCN)c1:

| ion formed | atom | proton affinity (kcal/mol) |
| --- | --- | --- |
| C#Cc1cccc(C(=O)OCC[NH3+])c1 | N | 226.6 |

CN(CS)C(=O)CO:

| ion formed | atom | proton affinity (kcal/mol) |
| --- | --- | --- |
| CN(CS)C(=[OH+])CO | O | 213.4 |

N#CN1CCC(N)CC1=O:

| ion formed | atom | proton affinity (kcal/mol) |
| --- | --- | --- |
| N#CN1CCC([NH3+])CC1=O | N | 204.5 |
| N#CN1CCC(N)CC1=[OH+] | O | 202.9 |
| [NH+]#CN1CCC(N)CC1=O | N | 201.9 |